## Bond lengths and angles (calculated, gas phase, atoms numbered as in the SMILES, hydrogens last)

### CN[C@H](NO[C@H](O)[C@@]12CCCCC[C@H]1CSCC2)Oc1ccco1

bond: length (Å)
C1-N2: 1.463
N2-C3: 1.420
C3-N4: 1.442
N4-O5: 1.426
O5-C6: 1.426
C6-O7: 1.394
C6-C8: 1.535
C8-C9: 1.541
C9-C10: 1.532
C10-C11: 1.529
C11-C12: 1.525
C12-C13: 1.527
C13-C14: 1.539
C14-C15: 1.527
C15-S16: 1.811
S16-C17: 1.809
C17-C18: 1.523
C3-O19: 1.442
O19-C20: 1.338
C20:C21: 1.359
C21:C22: 1.439
C22:C23: 1.350
C23:O24: 1.373
C14-C8: 1.549
O24:C20: 1.343
C18-C8: 1.541
C1-H25: 1.092
C1-H26: 1.086
C1-H27: 1.087
N2-H28: 1.009
C3-H29: 1.093
N4-H30: 1.014
C6-H31: 1.090
O7-H32: 0.965
C9-H33: 1.091
C9-H34: 1.091
C10-H35: 1.094
C10-H36: 1.092
C11-H37: 1.093
C11-H38: 1.094
C12-H39: 1.092
C12-H40: 1.095
C13-H41: 1.088
C13-H42: 1.093
C14-H43: 1.095
C15-H44: 1.090
C15-H45: 1.090
C17-H46: 1.090
C17-H47: 1.090
C18-H48: 1.091
C18-H49: 1.092
C21-H50: 1.074
C22-H51: 1.075
C23-H52: 1.073

angle: value (degrees)
C1-N2-C3: 115.6
N2-C3-N4: 108.6
N2-C3-O19: 114.4
N4-C3-O19: 104.0
C3-N4-O5: 108.6
N4-O5-C6: 109.7
O5-C6-O7: 111.2
O5-C6-C8: 107.0
O7-C6-C8: 110.4
C6-C8-C9: 108.4
C6-C8-C14: 111.7
C6-C8-C18: 108.2
C9-C8-C14: 111.8
C9-C8-C18: 109.0

### CN[C@H](NO[C@@H](O)[C@]12CCCCC[C@H]1CSCC2)Oc1ccco1

bond: length (Å)
C1-N2: 1.456
N2-C3: 1.407
C3-N4: 1.448
N4-O5: 1.431
O5-C6: 1.431
C6-O7: 1.395
C6-C8: 1.539
C8-C9: 1.546
C9-C10: 1.531
C10-C11: 1.528
C11-C12: 1.530
C12-C13: 1.531
C13-C14: 1.535
C14-C15: 1.533
C15-S16: 1.808
S16-C17: 1.807
C17-C18: 1.523
C3-O19: 1.455
O19-C20: 1.345
C20:C21: 1.357
C21:C22: 1.438
C22:C23: 1.351
C23:O24: 1.370
C14-C8: 1.550
O24:C20: 1.349
C18-C8: 1.539
C1-H25: 1.090
C1-H26: 1.087
C1-H27: 1.091
N2-H28: 1.011
C3-H29: 1.093
N4-H30: 1.015
C6-H31: 1.089
O7-H32: 0.965
C9-H33: 1.092
C9-H34: 1.091
C10-H35: 1.092
C10-H36: 1.089
C11-H37: 1.092
C11-H38: 1.092
C12-H39: 1.093
C12-H40: 1.091
C13-H41: 1.092
C13-H42: 1.092
C14-H43: 1.094
C15-H44: 1.090
C15-H45: 1.090
C17-H46: 1.089
C17-H47: 1.091
C18-H48: 1.092
C18-H49: 1.089
C21-H50: 1.073
C22-H51: 1.075
C23-H52: 1.073

angle: value (degrees)
C1-N2-C3: 115.0
N2-C3-N4: 113.6
N2-C3-O19: 110.0
N4-C3-O19: 108.1
C3-N4-O5: 109.5
N4-O5-C6: 110.3
O5-C6-O7: 110.6
O5-C6-C8: 108.7
O7-C6-C8: 109.1
C6-C8-C9: 106.9
C6-C8-C14: 107.7
C6-C8-C18: 108.4
C9-C8-C14: 112.5
C9-C8-C18: 109.6

### COC(=O)[C@H]1C=C(c2ccc(N)cc2)C1

bond: length (Å)
C1-O2: 1.431
O2-C3: 1.346
C3=O4: 1.205
C3-C5: 1.503
C5-C6: 1.520
C6=C7: 1.348
C7-C8: 1.452
C8:C9: 1.396
C9:C10: 1.388
C10:C11: 1.395
C11-N12: 1.395
C11:C13: 1.400
C13:C14: 1.383
C7-C15: 1.517
C15-C5: 1.555
C14:C8: 1.399
C1-H16: 1.087
C1-H17: 1.087
C1-H18: 1.084
C5-H19: 1.090
C6-H20: 1.080
C9-H21: 1.082
C10-H22: 1.082
N12-H23: 1.006
N12-H24: 1.006
C13-H25: 1.082
C14-H26: 1.082
C15-H27: 1.090
C15-H28: 1.088

angle: value (degrees)
C1-O2-C3: 114.4
O2-C3-O4: 123.2
O2-C3-C5: 110.6
O4-C3-C5: 126.2
C3-C5-C6: 114.0
C3-C5-C15: 115.6
C6-C5-C15: 86.0
C5-C6-C7: 93.9
C6-C7-C8: 135.6
C6-C7-C15: 93.9
C8-C7-C15: 130.5
C7-C8-C9: 120.3
C7-C8-C14: 121.7
C9-C8-C14: 118.0

### CN[C@H]1CCCO[C@@H]1C(=O)Oc1cccc([N+](=O)[O-])c1

bond: length (Å)
C1-N2: 1.455
N2-C3: 1.452
C3-C4: 1.527
C4-C5: 1.522
C5-C6: 1.514
C6-O7: 1.421
O7-C8: 1.405
C8-C9: 1.512
C9=O10: 1.201
C9-O11: 1.353
O11-C12: 1.387
C12:C13: 1.386
C13:C14: 1.391
C14:C15: 1.388
C15:C16: 1.386
C16-N17: 1.470
N17=O18: 1.222
N17-O19: 1.221
C16:C20: 1.385
C8-C3: 1.540
C20:C12: 1.385
C1-H21: 1.087
C1-H22: 1.088
C1-H23: 1.098
N2-H24: 1.011
C3-H25: 1.104
C4-H26: 1.093
C4-H27: 1.090
C5-H28: 1.092
C5-H29: 1.091
C6-H30: 1.097
C6-H31: 1.087
C8-H32: 1.097
C13-H33: 1.080
C14-H34: 1.080
C15-H35: 1.078
C20-H36: 1.077

angle: value (degrees)
C1-N2-C3: 113.3
N2-C3-C4: 110.3
N2-C3-C8: 109.9
C4-C3-C8: 108.6
C3-C4-C5: 111.4
C4-C5-C6: 109.3
C5-C6-O7: 110.7
C6-O7-C8: 112.2
O7-C8-C9: 108.8
O7-C8-C3: 112.3
C9-C8-C3: 109.3
C8-C9-O10: 123.8
C8-C9-O11: 112.0
O10-C9-O11: 124.1